# Conformers, computed (gas phase, atoms numbered as in the SMILES, hydrogens last, from a machine-learned potential, ±0.4 kJ/mol)

## C=C([SiH3])/C=C/Oc1ccccc1

{"conformer": "1", "shape": "C1-C2-C4-C5 -180°; C4-C5-O6-C7 153°; C5-O6-C7-C8 153°", "delta_e_kj_per_mol": 0.00}
{"conformer": "2", "shape": "C1-C2-C4-C5 -180°; C4-C5-O6-C7 -1°; C5-O6-C7-C8 96°", "delta_e_kj_per_mol": 3.12}
{"conformer": "3", "shape": "C1-C2-C4-C5 41°; C4-C5-O6-C7 -150°; C5-O6-C7-C8 28°", "delta_e_kj_per_mol": 10.46}
{"conformer": "4", "shape": "C1-C2-C4-C5 46°; C4-C5-O6-C7 156°; C5-O6-C7-C8 153°", "delta_e_kj_per_mol": 12.58}

## C=C([SiH3])/C=C\Oc1ccccc1

{"conformer": "1", "shape": "C1-C2-C4-C5 176°; C4-C5-O6-C7 144°; C5-O6-C7-C8 157°", "delta_e_kj_per_mol": 0.00}
{"conformer": "2", "shape": "C1-C2-C4-C5 -17°; C4-C5-O6-C7 -158°; C5-O6-C7-C8 -148°", "delta_e_kj_per_mol": 15.33}
{"conformer": "3", "shape": "C1-C2-C4-C5 25°; C4-C5-O6-C7 153°; C5-O6-C7-C8 150°", "delta_e_kj_per_mol": 15.44}

## CS[C@@]1(F)COC[C@@]2(C)C[C@@H](C=O)[C@H]21

{"conformer": "1", "shape": "C1-S2-C3-F4 -61°; C10-C11-C12-O13 -2°", "delta_e_kj_per_mol": 0.00}
{"conformer": "2", "shape": "C1-S2-C3-F4 63°; C10-C11-C12-O13 2°", "delta_e_kj_per_mol": 0.62}
{"conformer": "3", "shape": "C1-S2-C3-F4 51°; C10-C11-C12-O13 167°", "delta_e_kj_per_mol": 9.36}
{"conformer": "4", "shape": "C1-S2-C3-F4 -61°; C10-C11-C12-O13 98°", "delta_e_kj_per_mol": 9.93}